Computed enthalpies of isomers (isolated molecules, 298.15 K):

C8H18N2 (±0.8 kJ/mol)

isomer	relative enthalpy (kJ/mol)
CCCN(C)/C=C/N(C)C	0.0
CCCN(C)/C=C\N(C)C	5.1

C19H28S (±4 kJ/mol)

isomer	relative enthalpy (kJ/mol)
CC(C)c1ccc([C@H](C)[C@]23CCCC[C@H]2SCC3)cc1	0.0
C[C@H]1Cc2ccccc2C[C@H]1CC[C@@H]1CCCSCC1	18.6

C13H17BrN6O2 (±1.3 kJ/mol)

isomer	relative enthalpy (kJ/mol)
O=C(NC#CN[C@H]1C[C@@H]2NCOC[C@H]2CN1)n1cncc1Br	0.0
O=C(NC#CN[C@H]1C[C@H]2NCOC[C@@H]2CN1)n1cncc1Br	3.4
O=C(NC#CN[C@H]1C[C@H]2NCOC[C@H]2CN1)n1cncc1Br	21.9
O=C(NC#CN[C@H]1C[C@@H]2NCOC[C@@H]2CN1)n1cncc1Br	24.8

C8H12O (±0.8 kJ/mol)

isomer	relative enthalpy (kJ/mol)
CO[C@@H]1C=C[C@@H](C)C=C1	0.0
CO[C@@H]1C=C[C@H](C)C=C1	0.4

C10H11N (±2 kJ/mol)

isomer	relative enthalpy (kJ/mol)
NC1=C[C@H](c2ccccc2)C1	0.0
C#CCCc1ccc(N)cc1	31.6
NCC=C=Cc1ccccc1	36.9
C=C(C)[C@@H]1C=C[C@H](C#N)C=C1	41.1
C#Cc1cccc(NCC)c1	46.9
N[C@H]1C=C1Cc1ccccc1	117.1

C14H20O (±3 kJ/mol)

isomer	relative enthalpy (kJ/mol)
OC[C@H]1CCC[C@@H](Cc2ccccc2)C1	0.0
CO[C@H]1CCC[C@H](Cc2ccccc2)C1	32.6
CO[C@@H]1CC[C@@H](Cc2ccccc2)CC1	34.3
CC(C)(C)[C@H]1CO[C@H](c2ccccc2)C1	34.9
COc1ccc([C@H]2C[C@@H]2C(C)(C)C)cc1	119.3